# Conformers (calculated, gas phase, atoms numbered as in the SMILES, hydrogens last, ±0.1 kcal/mol)

## CS(=O)(=O)COc1cccc(-c2ccccc2)c1

| conformer | shape | energy above the lowest (kcal/mol) |
| --- | --- | --- |
| 1 | C1-S2-C5-O6 54°; S2-C5-O6-C7 99°; C5-O6-C7-C8 -24°; C10-C11-C12-C13 38° | 0.00 |
| 2 | C1-S2-C5-O6 -53°; S2-C5-O6-C7 -98°; C5-O6-C7-C8 23°; C10-C11-C12-C13 -141° | 0.04 |
| 3 | C1-S2-C5-O6 55°; S2-C5-O6-C7 99°; C5-O6-C7-C8 157°; C10-C11-C12-C13 38° | 0.11 |
| 4 | C1-S2-C5-O6 -59°; S2-C5-O6-C7 -97°; C5-O6-C7-C8 -79°; C10-C11-C12-C13 141° | 0.86 |
| 5 | C1-S2-C5-O6 -56°; S2-C5-O6-C7 -178°; C5-O6-C7-C8 0°; C10-C11-C12-C13 -39° | 0.90 |

## CSc1c[nH]c(C=O)n1

| conformer | shape | energy above the lowest (kcal/mol) |
| --- | --- | --- |
| 1 | C1-S2-C3-C4 136°; N5-C6-C7-O8 1° | 0.00 |
| 2 | C1-S2-C3-C4 -180°; N5-C6-C7-O8 -180° | 5.95 |

## CC(=O)NCC(=O)/C=C\COC(C)=O

| conformer | shape | energy above the lowest (kcal/mol) |
| --- | --- | --- |
| 1 | C1-C2-N4-C5 172°; C2-N4-C5-C6 -97°; N4-C5-C6-O7 -134°; C5-C6-C8-C9 -132°; C8-C9-C10-O11 120°; hydrogen bond N4-H···O14 2.12 Å | 0.00 |
| 2 | C1-C2-N4-C5 -177°; C2-N4-C5-C6 172°; N4-C5-C6-O7 0°; C5-C6-C8-C9 179°; C8-C9-C10-O11 -174° | 0.42 |
| 3 | C1-C2-N4-C5 -177°; C2-N4-C5-C6 177°; N4-C5-C6-O7 1°; C5-C6-C8-C9 179°; C8-C9-C10-O11 -179° | 0.72 |
| 4 | C1-C2-N4-C5 -179°; C2-N4-C5-C6 169°; N4-C5-C6-O7 2°; C5-C6-C8-C9 -139°; C8-C9-C10-O11 118° | 1.38 |
| 5 | C1-C2-N4-C5 177°; C2-N4-C5-C6 -166°; N4-C5-C6-O7 -2°; C5-C6-C8-C9 2°; C8-C9-C10-O11 127° | 2.95 |

## c1noc2c1C[C@H](CCC[C@H]1CCCN1)NC2

| conformer | shape | energy above the lowest (kcal/mol) |
| --- | --- | --- |
| 1 | C6-C7-C8-C9 162°; C7-C8-C9-C10 167°; C8-C9-C10-C11 -66°; C9-C10-C11-C12 -173° | 0.00 |
| 2 | C6-C7-C8-C9 175°; C7-C8-C9-C10 -64°; C8-C9-C10-C11 -179°; C9-C10-C11-C12 65° | 0.10 |
| 3 | C6-C7-C8-C9 53°; C7-C8-C9-C10 59°; C8-C9-C10-C11 179°; C9-C10-C11-C12 180° | 0.22 |
| 4 | C6-C7-C8-C9 168°; C7-C8-C9-C10 -180°; C8-C9-C10-C11 180°; C9-C10-C11-C12 -179° | 0.25 |
| 5 | C6-C7-C8-C9 168°; C7-C8-C9-C10 180°; C8-C9-C10-C11 177°; C9-C10-C11-C12 62° | 0.67 |

## c1noc2c1C[C@H](CCC[C@@H]1CCCN1)NC2

| conformer | shape | energy above the lowest (kcal/mol) |
| --- | --- | --- |
| 1 | C6-C7-C8-C9 59°; C7-C8-C9-C10 174°; C8-C9-C10-C11 62°; C9-C10-C11-C12 177° | 0.00 |
| 2 | C6-C7-C8-C9 173°; C7-C8-C9-C10 -174°; C8-C9-C10-C11 -177°; C9-C10-C11-C12 -64° | 0.11 |
| 3 | C6-C7-C8-C9 169°; C7-C8-C9-C10 173°; C8-C9-C10-C11 62°; C9-C10-C11-C12 177° | 0.12 |
| 4 | C6-C7-C8-C9 178°; C7-C8-C9-C10 -54°; C8-C9-C10-C11 -172°; C9-C10-C11-C12 -63° | 0.22 |
| 5 | C6-C7-C8-C9 -177°; C7-C8-C9-C10 -58°; C8-C9-C10-C11 -173°; C9-C10-C11-C12 -60° | 0.86 |

## NC(=O)N(Nc1nnsn1)C(F)(F)F

| conformer | shape | energy above the lowest (kcal/mol) |
| --- | --- | --- |
| 1 | H15-N1-C2-O3 -8°; N1-C2-N4-N5 174°; C2-N4-N5-C6 98°; N4-N5-C6-N7 -159°; C2-N4-C11-F12 -175° | 0.00 |
| 2 | H15-N1-C2-O3 -7°; N1-C2-N4-N5 175°; C2-N4-N5-C6 97°; N4-N5-C6-N7 29°; C2-N4-C11-F12 -176° | 0.58 |
| 3 | H15-N1-C2-O3 -171°; N1-C2-N4-N5 -15°; C2-N4-N5-C6 -94°; N4-N5-C6-N7 -157°; C2-N4-C11-F12 177° | 1.29 |
| 4 | H15-N1-C2-O3 -170°; N1-C2-N4-N5 13°; C2-N4-N5-C6 -125°; N4-N5-C6-N7 -160°; C2-N4-C11-F12 -61° | 1.62 |
| 5 | H15-N1-C2-O3 -166°; N1-C2-N4-N5 -18°; C2-N4-N5-C6 -94°; N4-N5-C6-N7 36°; C2-N4-C11-F12 -62° | 2.12 |